# Computed conformers (isolated molecules, atoms numbered as in the SMILES, hydrogens last, from a machine-learned potential, ±0.004 eV)

## CO[C@@H]1COC[C@H](Br)[C@H]1C(F)(F)F

| conformer | shape | relative energy (eV) |
| --- | --- | --- |
| 1 | C1-O2-C3-C4 -104°; C7-C9-C10-F11 52°; O2 on C3 equatorial; Br8 on C7 equatorial; C10 on C9 equatorial | 0.000 |
| 2 | C1-O2-C3-C4 -166°; C7-C9-C10-F11 -54°; O2 on C3 axial; Br8 on C7 axial; C10 on C9 axial | 0.075 |
| 3 | C1-O2-C3-C4 -164°; C7-C9-C10-F11 64° | 0.101 |
| 4 | C1-O2-C3-C4 64°; C7-C9-C10-F11 -172°; O2 on C3 equatorial; Br8 on C7 equatorial; C10 on C9 equatorial | 0.113 |
| 5 | C1-O2-C3-C4 -81°; C7-C9-C10-F11 64° | 0.142 |

## CN(C)c1nncc(/C=N/O)c1OC(F)(F)F

| conformer | shape | relative energy (eV) |
| --- | --- | --- |
| 1 | C1-N2-C4-N5 -129°; C7-C8-C9-N10 -8°; C9-N10-O11-H26 179°; C8-C12-O13-C14 -90°; C12-O13-C14-F15 -54° | 0.000 |
| 2 | C1-N2-C4-N5 -146°; C7-C8-C9-N10 -6°; C9-N10-O11-H26 179°; C8-C12-O13-C14 -91°; C12-O13-C14-F15 63° | 0.018 |
| 3 | C1-N2-C4-N5 124°; C7-C8-C9-N10 0°; C9-N10-O11-H26 -179°; C8-C12-O13-C14 106°; C12-O13-C14-F15 -6° | 0.028 |
| 4 | C1-N2-C4-N5 -132°; C7-C8-C9-N10 172°; C9-N10-O11-H26 -179°; C8-C12-O13-C14 -90°; C12-O13-C14-F15 50° | 0.108 |

## CN(C)c1nncc(/C=N\O)c1OC(F)(F)F

| conformer | shape | relative energy (eV) |
| --- | --- | --- |
| 1 | C1-N2-C4-N5 -130°; C7-C8-C9-N10 38°; C9-N10-O11-H26 177°; C8-C12-O13-C14 -96°; C12-O13-C14-F15 64° | 0.000 |
| 2 | C1-N2-C4-N5 -10°; C7-C8-C9-N10 -25°; C9-N10-O11-H26 -178°; C8-C12-O13-C14 110°; C12-O13-C14-F15 -10° | 0.001 |
| 3 | C1-N2-C4-N5 124°; C7-C8-C9-N10 20°; C9-N10-O11-H26 177°; C8-C12-O13-C14 104°; C12-O13-C14-F15 -8° | 0.003 |
| 4 | C1-N2-C4-N5 131°; C7-C8-C9-N10 -124°; C9-N10-O11-H26 179°; C8-C12-O13-C14 87°; C12-O13-C14-F15 58° | 0.008 |